Computed enthalpies of isomers (gas phase, 298.15 K):

C7H8F2O (±1.9 kJ/mol):

isomer,enthalpy above the lowest of these (kJ/mol)
CC#CCO/C=C/C(F)F,48.1
CC#C/C=C/[C@@H](O)C(F)F,0.0
C#CC/C=C/[C@@H](O)C(F)F,24.6
C#CC[C@@H](O)/C=C/C(F)F,24.7

C8H15NO2 (±0.9 kJ/mol):

isomer,enthalpy above the lowest of these (kJ/mol)
C1CCO[C@@H]2OCN[C@@H]2CC1,0.0
C1CCO[C@@H]2OCN[C@H]2CC1,5.9

C16H24O2 (±3 kJ/mol):

isomer,enthalpy above the lowest of these (kJ/mol)
C#C[C@@H]1CCCCC[C@H](CC(=O)[C@@H]2CCOC2)C1,308.6
Cc1ccc(CC(=O)O[C@@H](C)CC(C)(C)C)cc1,0.0